Isomers of C19H26N4 (calculated, gas phase, 298.15 K, machine-learned potential, ±0.04 eV):

| isomer | relative enthalpy (eV) |
| --- | --- |
| CN[C@H]1C[C@H]([C@H](C)[C@@H]2CCc3ccncc3C2)Cc2[nH]cnc21 | 0.000 |
| CN(c1ccccc1)c1cccnc1NC[C@H]1CCCNCC1 | 0.769 |
| C=Cc1ccnc(/C=N/[C@H]2CCC[C@H]3C[C@@H]4NCCC[C@H]4[C@@H]32)n1 | 1.095 |
| c1cc(CCC[C@H]2CC[C@H]2CNc2cncc3c2NCC3)c[nH]1 | 1.301 |